Bonds broken and formed (calculated, gas phase, 298.15 K, bond dissociation enthalpies in kcal/mol, machine-learned potential, ±0.5 kcal/mol):

C#Cc1cccc(C#N)n1 + chloromethane (CCl) -> propyne (C#CC) + N#Cc1cccc(Cl)n1: ΔH -1.9 kcal/mol
  broken: C-C in C#Cc1cccc(C#N)n1 133.3, C-Cl in chloromethane (CCl) 83.6
  formed: C-C in propyne (C#CC) 126.2, C-Cl in N#Cc1cccc(Cl)n1 92.6

C#Cc1cccc(C=C)n1 + hydrogen peroxide (OO) -> water (O) + C#Cc1cc(O)cc(C=C)n1: ΔH -68.9 kcal/mol
  broken: H-C in C#Cc1cccc(C=C)n1 112.4, O-O in hydrogen peroxide (OO) 50.1
  formed: H-O in water (O) 118.6, C-O in C#Cc1cc(O)cc(C=C)n1 112.8

C#Cc1cccc(C=O)n1 + ammonia (N) -> C#Cc1cccc(N)n1 + formaldehyde (C=O): ΔH 7.6 kcal/mol
  broken: C-C in C#Cc1cccc(C=O)n1 93.8, N-H in ammonia (N) 107.2
  formed: C-N in C#Cc1cccc(N)n1 105.3, C-H in formaldehyde (C=O) 88.1

C#Cc1cccc(NC(C)=O)n1 + ammonia (N) -> aminoacetylene (C#CN) + 2-acetamidopyridine (CC(=O)Nc1ccccn1): ΔH 12.2 kcal/mol
  broken: C-C in C#Cc1cccc(NC(C)=O)n1 133.8, N-H in ammonia (N) 107.2
  formed: C-N in aminoacetylene (C#CN) 120.8, C-H in 2-acetamidopyridine (CC(=O)Nc1ccccn1) 108.0

C#Cc1cccc(OC(C)=O)n1 + hydrogen fluoride (F) -> C#Cc1cccc(F)n1 + acetic acid (CC(=O)O): ΔH -0.9 kcal/mol
  broken: C-O in C#Cc1cccc(OC(C)=O)n1 98.1, F-H in hydrogen fluoride (F) 136.3
  formed: C-F in C#Cc1cccc(F)n1 126.0, O-H in acetic acid (CC(=O)O) 109.3

C#Cc1cccc(SC)n1 + hydrogen chloride (Cl) -> C#Cc1cccc(SCCl)n1 + hydrogen ([H][H]): ΔH 18.2 kcal/mol
  broken: C-H in C#Cc1cccc(SC)n1 94.8, Cl-H in hydrogen chloride (Cl) 103.0
  formed: C-Cl in C#Cc1cccc(SCCl)n1 75.5, H-H in hydrogen ([H][H]) 104.1